**Heats of reaction (calculated, isolated molecules, 298.15 K, machine-learned potential, ±0.8 kcal/mol)**

reaction	ΔH (kcal/mol)
Brc1cncc(Cc2ccccc2)c1 + O[N+](=O)[O-] = O=[N+]([O-])c1c(Br)cncc1Cc1ccccc1 + O	-22.8
Brc1cncc(Cc2ccccc2)c1 + C = Cc1ccccc1 + Cc1cncc(Br)c1	2.6
c1cc(CCC2CCCCCS2)c2c(c1)NCO2 + O[N+](=O)[O-] = O=[N+]([O-])c1ccc(CCC2CCCCCS2)c2c1NCO2 + O	-31.6
c1cc(CCC2CCCCCS2)c2c(c1)NCO2 + ClCl = ClC(Cc1cccc2c1OCN2)C1CCCCCS1 + Cl	-30.9
CC(C)(C)c1cccc(OCS)c1 + C = CC(C)C + Cc1cccc(OCS)c1	3.3
CC(C)(C)c1cccc(OCS)c1 + ClCl = CC(C)(C)c1cccc(OCS)c1Cl + Cl	-23.2
CC(=O)C(O)c1cccs1 + O = CC(O)(O)C(O)c1cccs1	-7.0
CC(=O)C(O)c1cccs1 + C = CC(O)c1cccs1 + CC=O	9.6
CC(=O)OCC(O)CC(N)=O + O = CC(=O)O + NC(=O)CC(O)CO	3.3
CC(=O)OCC(O)CC(N)=O + ClCl = CC(=O)OCC(O)C(Cl)C(N)=O + Cl	-25.7
CSc1ccc(-c2ccc(N)cc2)o1 + ClCl = CSc1cc(Cl)c(-c2ccc(N)cc2)o1 + Cl	-26.2
CSc1ccc(-c2ccc(N)cc2)o1 + ClCl = CSc1oc(-c2ccc(N)cc2)cc1Cl + Cl	-26.6
C=CC(OC(C)=O)c1ccc(C)cc1 + BrBr = CC(=O)OC(c1ccc(C)cc1)C(Br)CBr	-28.9
C=CC(OC(C)=O)c1ccc(C)cc1 + O = CC(=O)OC(c1ccc(C)cc1)C(C)O	-13.2
CC(=O)c1ccncc1S(C)(=O)=O + ClCl = CC(=O)c1cc(Cl)ncc1S(C)(=O)=O + Cl	-30.0
CC(=O)c1ccncc1S(C)(=O)=O + ClCl = CC(=O)c1c(Cl)cncc1S(C)(=O)=O + Cl	-27.3
Cc1nc(SC2(C(N)=O)CCC(OC(F)(F)F)C(O)S2)cs1 + O = Cc1nc(SC2(C(=O)O)CCC(OC(F)(F)F)C(O)S2)cs1 + N	6.9
Cc1nc(SC2(C(N)=O)CCC(OC(F)(F)F)C(O)S2)cs1 + O[N+](=O)[O-] = Cc1nc(SC2(C(N)=O)CCC(OC(F)(F)F)C(O)S2)c([N+](=O)[O-])s1 + O	-19.0
Cc1nccc([N+](=O)[O-])n1 + ClCl = Cc1ncc(Cl)c([N+](=O)[O-])n1 + Cl	-22.8
Cc1nccc([N+](=O)[O-])n1 + O[N+](=O)[O-] = Cc1ncc([N+](=O)[O-])c([N+](=O)[O-])n1 + O	-18.1